## Bond dissociation enthalpy by substituent, calculated (gas phase, 298.15 K, machine-learned potential, ±0.5 kcal/mol)

substituent: molecule | product | bond dissociation enthalpy (kcal/mol)
ethyl: CCC(=O)CCC(C)=O | CCC(=O)[CH]CC(C)=O + [H] | 94.6
2-hydroxyethyl: CC(=O)CCC(=O)CCO | CC(=O)C[CH]C(=O)CCO + [H] | 94.4
bromo: CC(=O)CCC(=O)Br | CC(=O)C[CH]C(=O)Br + [H] | 94.4
amino: CC(=O)CCC(N)=O | CC(=O)C[CH]C(N)=O + [H] | 95.8
acetoxy: CC(=O)CCC(=O)OC(C)=O | CC(=O)C[CH]C(=O)OC(C)=O + [H] | 95.4
hydroxy: CC(=O)CCC(=O)O | CC(=O)C[CH]C(=O)O + [H] | 95.7
dimethylamino: CC(=O)CCC(=O)N(C)C | CC(=O)C[CH]C(=O)N(C)C + [H] | 96.3
fluoromethyl: CC(=O)CCC(=O)CF | CC(=O)C[CH]C(=O)CF + [H] | 93.3

dimethylamino: CNCN(C)C | [CH3] + CN(C)C[NH] | 81.7
isopropyl: CNCC(C)C | [CH3] + CC(C)C[NH] | 80.8
cyclopropyl: CNCC1CC1 | [CH3] + [NH]CC1CC1 | 81.5
H: dimethylamine (CNC) | [CH3] + C[NH] | 81.2
chloro: CNCCl | [CH3] + [NH]CCl | 86.0
cyano: CNCC#N | [CH3] + N#CC[NH] | 84.6
carbamoyl: CNCC(N)=O | [CH3] + [NH]CC(N)=O | 81.4
mercapto: CNCS | [CH3] + [NH]CS | 82.6

ethynyl: C#CN1CCN(C(=O)OC)CC1 | C#CN1C[CH]N(C(=O)OC)CC1 + [H] | 94.5
bromo: COC(=O)N1CCN(Br)CC1 | COC(=O)N1[CH]CN(Br)CC1 + [H] | 94.6
mercapto: COC(=O)N1CCN(S)CC1 | COC(=O)N1[CH]CN(S)CC1 + [H] | 94.3
formyl: COC(=O)N1CCN(C=O)CC1 | COC(=O)N1[CH]CN(C=O)CC1 + [H] | 94.8
tert-butyl: COC(=O)N1CCN(C(C)(C)C)CC1 | COC(=O)N1[CH]CN(C(C)(C)C)CC1 + [H] | 94.5
methyl: COC(=O)N1CCN(C)CC1 | COC(=O)N1[CH]CN(C)CC1 + [H] | 94.3
benzyl: COC(=O)N1CCN(Cc2ccccc2)CC1 | COC(=O)N1[CH]CN(Cc2ccccc2)CC1 + [H] | 94.2
methoxycarbonyl: COC(=O)N1CCN(C(=O)OC)CC1 | COC(=O)N1[CH]CN(C(=O)OC)CC1 + [H] | 94.4